**Conformers of CC(=O)N[C@]1(/C=C\c2sc(B(O)OC(=O)O)cc2C=O)CCNC1, computed (isolated molecules, atoms numbered as in the SMILES, hydrogens last, ±0.4 kJ/mol)**

| conformer | shape | ΔE (kJ/mol) |
| --- | --- | --- |
| 1 | C1-C2-N4-C5 -177°; C2-N4-C5-C6 -173°; N4-C5-C6-C7 35°; C6-C7-C8-S9 52°; S9-C10-B11-O12 -180°; hydrogen bond O12-H···O15 1.88 Å; hydrogen bond N23-H···O3 2.29 Å | 0.00 |
| 2 | C1-C2-N4-C5 177°; C2-N4-C5-C6 -61°; N4-C5-C6-C7 -28°; C6-C7-C8-S9 -70°; S9-C10-B11-O12 -180°; hydrogen bond O12-H···O15 1.89 Å | 1.56 |
| 3 | C1-C2-N4-C5 -177°; C2-N4-C5-C6 -55°; N4-C5-C6-C7 -81°; C6-C7-C8-S9 -110°; S9-C10-B11-O12 1°; hydrogen bond O12-H···O15 1.88 Å | 5.61 |
| 4 | C1-C2-N4-C5 174°; C2-N4-C5-C6 -53°; N4-C5-C6-C7 -80°; C6-C7-C8-S9 69°; S9-C10-B11-O12 179°; hydrogen bond O12-H···O15 1.89 Å | 5.66 |
| 5 | C1-C2-N4-C5 174°; C2-N4-C5-C6 55°; N4-C5-C6-C7 78°; C6-C7-C8-S9 109°; S9-C10-B11-O12 -6° | 20.60 |